Conformers of CSCC[C@H](Br)c1ccc(C)cc1 (computed, gas phase, atoms numbered as in the SMILES, hydrogens last, ±0.1 kcal/mol)

{"conformer": "1", "shape": "C1-S2-C3-C4 65°; S2-C3-C4-C5 59°; C3-C4-C5-Br6 -177°; C4-C5-C7-C8 60°", "relative_energy_kcal_per_mol": 0.00}
{"conformer": "2", "shape": "C1-S2-C3-C4 -71°; S2-C3-C4-C5 -60°; C3-C4-C5-Br6 -64°; C4-C5-C7-C8 -126°", "relative_energy_kcal_per_mol": 0.38}
{"conformer": "3", "shape": "C1-S2-C3-C4 -177°; S2-C3-C4-C5 63°; C3-C4-C5-Br6 -180°; C4-C5-C7-C8 -115°", "relative_energy_kcal_per_mol": 0.49}
{"conformer": "4", "shape": "C1-S2-C3-C4 -176°; S2-C3-C4-C5 63°; C3-C4-C5-Br6 -180°; C4-C5-C7-C8 -115°", "relative_energy_kcal_per_mol": 0.50}
{"conformer": "5", "shape": "C1-S2-C3-C4 -170°; S2-C3-C4-C5 63°; C3-C4-C5-Br6 180°; C4-C5-C7-C8 -119°", "relative_energy_kcal_per_mol": 0.58}